## Electron affinities of radicals (computed, gas phase, 298.15 K, from a machine-learned potential, ±0.6 kcal/mol)

radical: anion | electron affinity (kcal/mol)
N#CC(O)(Cc1ccc([NH])cc1)C1CCC1: N#CC(O)(Cc1ccc([NH-])cc1)C1CCC1 | 48.9
N#CC(O)(Cc1ccc([NH])cc1)C(F)(F)F: N#CC(O)(Cc1ccc([NH-])cc1)C(F)(F)F | 53.6
N#CC(O)(C[S])C1CCC1: N#CC(O)(C[S-])C1CCC1 | 68.0
N#CC([O])(Cc1ccc(N)cc1)C1CCC1: N#CC([O-])(Cc1ccc(N)cc1)C1CCC1 | 69.5
N#CC(O)(C[S])CCO: N#CC(O)(C[S-])CCO | 72.2
N#CC([O])(Cc1ccccc1)C1CC1: N#CC([O-])(Cc1ccccc1)C1CC1 | 72.9
N#CC(O)(CN)CC[O]: N#CC(O)(CN)CC[O-] | 73.3
N#CC([O])(CN)C[SiH3]: N#CC([O-])(CN)C[SiH3] | 73.8
N#CC([O])(Cc1ccc(F)cc1)c1cccs1: N#CC([O-])(Cc1ccc(F)cc1)c1cccs1 | 80.2
N#CC([O])(CO)C1CO1: N#CC([O-])(CO)C1CO1 | 82.0
N#CC([O])(CN)CCO: N#CC([O-])(CN)CCO | 82.7
N#CC([O])(Cc1ccc(N)cc1)C(F)(F)F: N#CC([O-])(Cc1ccc(N)cc1)C(F)(F)F | 83.8
N#CC([O])(CS)CCO: N#CC([O-])(CS)CCO | 84.0
N#CC([O])(Cc1ccc(F)cc1)C(F)F: N#CC([O-])(Cc1ccc(F)cc1)C(F)F | 85.2
N#CC([O])(COC(F)(F)F)C(N)=O: N#CC([O-])(COC(F)(F)F)C(N)=O | 89.2
N#CC(O)(COC(F)(F)F)C([NH])=O: N#CC(O)(COC(F)(F)F)C([NH-])=O | 101.8